Distorted molecules: computed positions (Å) and forces (eV/Å, ±0.009); atoms in the order of the SMILES, hydrogens last

**CC#CCC(=O)O/N=C/c1ccc(F)cc1**

Energy above the relaxed shape: 1.414 eV

atom x y z Fx Fy Fz
C1 -2.489 1.210 2.698 -0.041 -0.006 -0.022
C2 -1.516 0.122 2.711 0.009 -0.016 -0.001
C3 -0.712 -0.775 2.717 0.000 -0.006 0.002
C4 0.241 -1.883 2.727 -0.021 0.009 -0.023
C5 -0.176 -3.005 1.797 0.029 0.022 0.034
O6 -0.515 -4.092 2.158 -0.014 -0.015 -0.003
O7 -0.168 -2.758 0.451 0.012 0.038 -0.050
N8 0.331 -1.482 0.119 -0.030 0.008 -0.045
C9 0.171 -1.277 -1.131 0.132 0.216 0.416
C10 0.601 -0.013 -1.726 -1.114 -2.586 -3.743
C11 1.027 1.081 -1.151 -0.155 -1.756 11.804
C12 1.431 2.246 -1.525 1.265 3.827 -3.436
C13 1.405 2.344 -2.909 0.240 0.770 -0.537
F14 1.798 3.492 -3.478 0.003 0.037 -0.174
C15 0.982 1.308 -3.719 -0.006 -0.026 -0.056
C16 0.576 0.124 -3.113 -0.264 -0.629 -0.749
H17 -2.329 1.878 3.542 0.004 0.016 0.012
H18 -2.406 1.792 1.781 0.007 -0.008 0.013
H19 -3.503 0.819 2.762 0.025 0.007 0.000
H20 0.298 -2.329 3.716 0.000 -0.011 0.014
H21 1.228 -1.524 2.438 0.007 0.006 -0.006
H22 -0.282 -2.036 -1.763 0.022 0.078 -0.038
H23 1.027 0.957 0.141 0.001 0.311 -3.541
H24 1.763 3.088 -0.938 -0.100 -0.291 0.240
H25 0.974 1.431 -4.791 0.001 0.002 0.029
H26 0.242 -0.701 -3.727 -0.011 0.004 -0.141

**N#CCCOC(=O)OCCCO**

Energy above the relaxed shape: 7.603 eV

atom x y z Fx Fy Fz
N1 -0.064 -2.207 3.515 -2.174 -3.061 1.784
C2 0.597 -1.405 3.087 1.997 4.828 -3.321
C3 1.392 -0.278 2.426 2.052 -0.793 3.140
C4 0.803 1.158 2.337 -0.314 -1.744 0.389
O5 -0.461 1.021 1.687 2.783 1.145 -2.680
C6 -0.111 1.099 0.179 -36.549 -2.835 18.814
O7 0.767 1.168 -0.258 32.568 2.469 -15.861
O8 -1.432 1.046 -0.229 2.206 -0.933 -3.052
C9 -1.357 0.784 -1.913 -1.283 14.321 5.618
C10 -1.401 -0.457 -2.218 -2.576 -8.496 -3.304
C11 -0.174 -1.163 -1.884 -4.016 -8.709 1.272
O12 0.927 -0.824 -2.516 2.287 1.055 -0.449
H13 1.784 -0.564 1.476 0.234 -0.674 -0.486
H14 2.258 -0.329 3.235 -0.949 0.734 -1.991
H15 0.538 1.323 3.346 -0.043 1.245 1.071
H16 1.527 1.931 1.885 -1.136 -1.350 0.738
H17 -0.475 1.433 -2.048 -0.078 -0.951 -0.798
H18 -2.188 1.551 -2.043 0.547 -1.661 -0.652
H19 -2.273 -0.981 -1.784 0.411 0.237 0.120
H20 -1.651 -0.526 -3.299 0.526 -0.032 0.198
H21 -0.436 -2.321 -2.242 0.670 2.472 0.525
H22 -0.242 -1.476 -0.770 1.190 1.378 -1.113
H23 1.221 -0.153 -1.928 1.647 1.356 0.038

**N#C[C@H]1C(=O)NC(=O)[C@H]1[N+](=O)[O-]**

Energy above the relaxed shape: 4.525 eV

atom x y z Fx Fy Fz
N1 -2.234 -1.964 -0.985 3.159 2.046 2.479
C2 -1.387 -1.423 -0.330 -5.118 -3.671 -4.316
C3 -0.480 -0.749 0.460 -1.554 1.499 3.053
C4 0.886 -1.039 0.310 -5.312 -22.594 -4.866
O5 1.320 -2.271 0.089 -2.241 3.527 0.372
N6 1.642 -0.233 0.526 10.903 19.482 3.096
C7 0.975 1.073 0.529 3.527 3.447 2.370
O8 1.587 2.164 0.702 -2.625 -4.220 -0.968
C9 -0.477 0.745 0.374 -1.242 1.825 0.621
N10 -0.760 1.167 -0.987 -6.387 4.120 -2.383
O11 -0.297 0.590 -1.905 2.741 -2.054 -1.234
O12 -1.725 2.039 -1.271 2.877 -1.969 2.653
H13 -0.702 -1.003 1.525 0.029 0.156 -0.511
H14 2.593 0.032 0.327 0.672 -1.769 0.130
H15 -1.186 1.223 1.069 0.573 0.175 -0.497

**NC(=O)c1cc(C(F)F)[nH]n1**

Energy above the relaxed shape: 2.983 eV

atom x y z Fx Fy Fz
N1 -2.117 -1.369 1.911 -4.582 0.757 6.785
C2 -1.413 -0.231 1.938 1.746 -12.081 -10.561
O3 -1.410 0.695 2.500 -1.142 12.060 9.340
C4 -0.522 -0.293 0.727 1.191 3.137 -0.234
C5 0.210 0.847 0.369 3.834 1.290 -3.132
C6 0.988 0.548 -0.866 -7.959 -4.016 4.623
C7 1.804 1.199 -1.801 0.944 -0.827 0.287
F8 1.396 0.943 -3.077 0.700 0.584 0.438
F9 2.997 0.564 -1.547 1.122 0.579 -1.360
N10 0.418 -0.729 -1.158 0.226 2.867 3.184
N11 -0.461 -1.177 -0.201 1.151 -2.203 -2.874
H12 -1.927 -2.122 1.337 0.614 -1.397 -1.193
H13 -2.772 -1.498 2.840 2.103 -0.006 -3.447
H14 0.370 1.834 0.771 -0.459 -0.255 0.786
H15 1.865 2.217 -1.499 0.470 1.197 -0.911
H16 0.607 -1.184 -1.984 0.040 -1.690 -1.729

**C=C(/C=C/[C@H]1CO1)c1ccco1**

Energy above the relaxed shape: 10.083 eV

atom x y z Fx Fy Fz
C1 1.775 0.757 1.186 1.700 0.272 0.152
C2 0.741 0.635 0.246 4.084 3.388 2.030
C3 -0.326 -0.205 0.608 -5.626 0.015 -1.704
C4 -0.283 -1.461 1.001 1.475 -1.196 0.547
C5 -1.315 -2.470 1.361 -4.637 25.643 -8.947
C6 -1.388 -3.664 1.251 4.475 -20.363 -8.406
O7 -1.209 -3.069 2.369 2.394 -6.687 17.329
C8 0.587 1.606 -0.910 10.733 0.340 12.501
C9 -0.293 1.559 -1.695 -11.040 1.688 -13.203
C10 -0.013 2.621 -2.754 7.924 0.173 9.799
C11 1.171 3.381 -2.192 -5.843 -6.933 2.300
O12 1.570 2.869 -0.911 -3.566 -3.506 -3.157
H13 2.731 1.557 1.150 -2.956 -2.303 -0.325
H14 1.856 0.000 2.094 -0.453 1.786 -2.019
H15 -1.427 0.195 0.368 2.374 -0.655 0.445
H16 0.713 -1.777 1.282 0.321 -0.631 -0.239
H17 -2.375 -2.075 1.431 0.589 1.362 -1.494
H18 -0.258 -4.102 0.843 -3.083 0.432 0.894
H19 -2.171 -4.317 0.852 -0.215 0.475 1.010
H20 -1.289 0.994 -1.941 2.574 0.461 1.267
H21 -0.308 3.034 -3.536 -3.729 2.465 -6.917
H22 1.794 4.099 -2.421 2.506 3.775 -1.863

**COC(=O)c1nccc(C(=O)O)n1**

Energy above the relaxed shape: 0.236 eV

atom x y z Fx Fy Fz
C1 -1.681 3.482 -0.271 -0.003 0.020 -0.009
O2 -1.345 2.134 -0.626 0.015 -0.020 0.015
C3 -0.500 1.551 0.219 -0.012 0.008 0.004
O4 -0.032 2.069 1.197 0.005 -0.008 -0.005
C5 -0.183 0.130 -0.188 -0.031 0.083 -0.015
N6 -0.755 -0.365 -1.281 0.005 0.004 0.024
C7 -0.446 -1.626 -1.591 0.040 -0.018 0.036
C8 0.424 -2.390 -0.825 -0.016 -0.011 -0.026
C9 0.959 -1.763 0.288 0.099 0.073 0.170
C10 1.918 -2.478 1.204 0.230 -1.159 -0.343
O11 2.259 -3.613 1.016 -0.212 -0.584 -0.645
O12 2.383 -1.825 2.234 -1.643 4.247 0.198
N13 0.665 -0.509 0.616 0.087 -0.067 0.096
H14 -0.787 4.100 -0.261 -0.006 -0.007 0.001
H15 -2.144 3.506 0.711 0.001 0.002 0.001
H16 -2.373 3.816 -1.034 0.003 -0.002 0.001
H17 -0.912 -2.028 -2.480 -0.003 -0.001 -0.002
H18 0.682 -3.410 -1.064 0.010 0.001 0.012
H19 1.914 -0.867 2.144 1.429 -2.560 0.487